Conformers, computed (gas phase, atoms numbered as in the SMILES, hydrogens last, ±0.4 kJ/mol)

CC(=O)OC/C=C/C1CC1

| conformer | shape | ΔE (kJ/mol) |
| --- | --- | --- |
| 1 | C1-C2-O4-C5 -179°; C2-O4-C5-C6 79°; O4-C5-C6-C7 112°; C6-C7-C8-C9 145° | 0.0 |
| 2 | C1-C2-O4-C5 -178°; C2-O4-C5-C6 79°; O4-C5-C6-C7 112°; C6-C7-C8-C9 90° | 5.0 |
| 3 | C1-C2-O4-C5 -178°; C2-O4-C5-C6 177°; O4-C5-C6-C7 121°; C6-C7-C8-C9 20° | 6.1 |
| 4 | C1-C2-O4-C5 179°; C2-O4-C5-C6 178°; O4-C5-C6-C7 123°; C6-C7-C8-C9 -89° | 6.3 |
| 5 | C1-C2-O4-C5 -180°; C2-O4-C5-C6 -179°; O4-C5-C6-C7 122°; C6-C7-C8-C9 36° | 8.3 |

CC(=O)OC/C=C/[C@@H]1CO1

| conformer | shape | ΔE (kJ/mol) |
| --- | --- | --- |
| 1 | C1-C2-O4-C5 177°; C2-O4-C5-C6 -82°; O4-C5-C6-C7 115°; C6-C7-C8-C9 72° | 0.0 |
| 2 | C1-C2-O4-C5 -176°; C2-O4-C5-C6 84°; O4-C5-C6-C7 -110°; C6-C7-C8-C9 72° | 0.3 |
| 3 | C1-C2-O4-C5 -179°; C2-O4-C5-C6 -178°; O4-C5-C6-C7 2°; C6-C7-C8-C9 70° | 0.7 |
| 4 | C1-C2-O4-C5 -180°; C2-O4-C5-C6 175°; O4-C5-C6-C7 123°; C6-C7-C8-C9 69° | 1.2 |
| 5 | C1-C2-O4-C5 180°; C2-O4-C5-C6 -176°; O4-C5-C6-C7 -123°; C6-C7-C8-C9 70° | 1.3 |